Computed vibrations (isolated molecules, harmonic)

C=C[C@H](N/C=C\CC(=O)O)B(O)O, C7H12BNO4

Vibrational wavenumbers, cm⁻¹: 24, 37, 57, 67, 69, 89, 132, 177, 194, 232, 301, 324, 387, 409, 430, 475, 487, 562, 577, 614, 642, 653, 676, 702, 715, 778, 794, 864, 909, 932, 951, 958, 965, 1003, 1016, 1026, 1062, 1115, 1145, 1164, 1179, 1223, 1253, 1274, 1310, 1322, 1328, 1396, 1403, 1419, 1452, 1460, 1486, 1533, 1688, 1704, 1787, 3009, 3052, 3138, 3139, 3146, 3177, 3220, 3233, 3493, 3762, 3777, 3854
Zero-point energy: 125.7 kcal/mol
Entropy at 298.15 K (vibrations below 60 cm^-1 counted as 60): 503.0 J/(mol K)
Rotational constants (GHz): 1.202, 0.414, 0.385

C=C[C@H](N/C=C/CC(=O)O)[Si](C)(C)C, C10H19NO2Si

Vibrational wavenumbers, cm⁻¹: 26, 29, 35, 55, 76, 86, 101, 138, 146, 156, 169, 179, 186, 206, 214, 235, 256, 274, 314, 332, 372, 419, 452, 519, 553, 616, 635, 644, 659, 668, 680, 702, 705, 740, 768, 794, 818, 865, 867, 882, 892, 916, 931, 950, 957, 1005, 1023, 1102, 1127, 1150, 1174, 1218, 1249, 1286, 1288, 1294, 1296, 1317, 1321, 1338, 1362, 1420, 1445, 1458, 1459, 1462, 1462, 1469, 1473, 1479, 1520, 1682, 1730, 1820, 3008, 3022, 3024, 3027, 3029, 3092, 3105, 3108, 3110, 3111, 3116, 3119, 3140, 3151, 3154, 3196, 3239, 3615, 3774
Zero-point energy: 172.7 kcal/mol
Entropy at 298.15 K (vibrations below 60 cm^-1 counted as 60): 587.8 J/(mol K)
Rotational constants (GHz): 1.104, 0.242, 0.227